Isomers (calculated, gas phase, 298.15 K):

C16H25NOS3 (±0.013 eV)

isomer	ΔH relative to the lowest isomer listed (eV)
CC(=O)[C@@H]1CC[C@@H](S[C@@H]2N[C@@H]3CC[C@H]3S2)C[C@H]2CS[C@H]2C1	0.926
CC(=O)[C@@H]1CC[C@@H](S[C@@H]2N[C@H]3CC[C@H]3S2)C[C@H]2CS[C@H]2C1	0.075
CC(=O)[C@@H]1CC[C@@H](S[C@@H]2N[C@@H]3CC[C@@H]3S2)C[C@H]2CS[C@@H]2C1	0.000

C10H19NO3 (±0.01 eV)

isomer	ΔH relative to the lowest isomer listed (eV)
CC[C@@H]1C[C@@H](O)CCCC[C@H]1[N+](=O)[O-]	0.068
CC[C@@H]1C[C@H](O)CCCC[C@@H]1[N+](=O)[O-]	0.061
CC[C@@H]1C[C@@H](O)CCCC[C@@H]1[N+](=O)[O-]	0.045
CC[C@@H]1C[C@H](O)CCCC[C@H]1[N+](=O)[O-]	0.000

C7H12S (±0.008 eV)

isomer	ΔH relative to the lowest isomer listed (eV)
C1C[C@@H]2CC[C@H]2CS1	0.122
C1C[C@@H]2CC[C@@H]2CS1	0.000

C3H3FO4 (±0.016 eV)

isomer	ΔH relative to the lowest isomer listed (eV)
O=C(O)CC(=O)OF	3.247
O=C(O)C(F)C(=O)O	0.000